## (NaCl)15 clusters by shape (machine-learned potential, ±0.017 eV), computed

shape                         neighbours per atom  length × width × height (Å)  energy above the lowest of the shapes tried (eV)
block of 2 × 3 × 5 atoms      3.9                  10.9 × 5.6 × 3.0             0.00
stack of 3 rings of 10 atoms  3.3                  8.8 × 8.5 × 5.4              1.57
stack of 5 rings of 6 atoms   3.6                  10.8 × 5.6 × 4.8             0.44

Lowest (Å):
30
Na15Cl15
Na      0.229      0.166      0.207
Cl     -0.122     -0.038      2.793
Na      0.105      0.067      5.451
Cl     -0.135     -0.043      8.108
Na      0.203      0.154     10.696
Cl     -0.115      2.754     -0.019
Na     -0.036      2.750      2.748
Cl     -0.155      2.748      5.453
Na     -0.050      2.746      8.161
Cl     -0.141      2.741     10.927
Na      0.239      5.339      0.215
Cl     -0.111      5.537      2.799
Na      0.113      5.428      5.459
Cl     -0.126      5.534      8.116
Na      0.213      5.328     10.704
Cl      2.803      0.078      0.110
Na      2.637      0.055      2.771
Cl      2.792     -0.048      5.457
Na      2.622      0.051      8.142
Cl      2.777      0.064     10.804
Na      2.690      2.748      0.109
Cl      2.746      2.743      2.804
Na      2.679      2.741      5.460
Cl      2.732      2.739      8.116
Na      2.666      2.734     10.810
Cl      2.813      5.418      0.117
Na      2.647      5.432      2.779
Cl      2.801      5.531      5.466
Na      2.631      5.427      8.149
Cl      2.787      5.406     10.810

## (TlF)12 clusters by shape (machine-learned potential, ±0.017 eV)

| shape | neighbours per atom | length × width × height (Å) | energy above the lowest of the shapes tried (eV) |
| --- | --- | --- | --- |
| irregular | 2.7 | 7.4 × 7.1 × 5.8 | 0.00 |
| hollow cage | 3.0 | 10.0 × 4.3 × 4.3 | 0.06 |
| stack of 2 rings of 12 atoms | 3.0 | 9.3 × 9.2 × 3.0 | 1.31 |

Lowest (Å):
24
Tl12F12
F       0.572      0.614     -3.741
Tl     -0.518     -1.595     -3.427
Tl      2.821      0.258     -3.105
F       1.715     -1.664     -2.096
Tl     -1.292      2.110     -3.498
F      -1.946      0.057     -2.384
F       2.416      1.045     -0.858
F      -0.413      2.959     -1.449
Tl      1.799      3.342     -0.575
Tl      1.240     -3.756     -1.126
Tl      2.931     -0.915      0.483
F       1.008     -2.728      1.080
Tl     -2.930     -0.933     -0.467
F      -1.005     -2.750     -1.019
Tl     -1.815      3.351      0.490
F      -2.411      1.057      0.828
F       0.397      2.991      1.372
F       1.941      0.120      2.373
Tl      1.283      2.195      3.440
Tl     -1.237     -3.730      1.212
F      -1.713     -1.620      2.139
Tl      0.524     -1.514      3.462
Tl     -2.820      0.327      3.094
F      -0.574      0.697      3.731